# Computed electron affinities of radicals (isolated molecules, 298.15 K, ±0.5 kcal/mol)

radical	anion	electron affinity (kcal/mol)
CCNS(=O)(=O)[CH]O	CCNS(=O)(=O)[CH-]O	36.2
C=CCC1[N]C1CC#N	C=CCC1[N-]C1CC#N	39.9
CC(=O)[C]1COC(N)C1	CC(=O)[C-]1COC(N)C1	40.9
C=CCC1NC1[CH]C#N	C=CCC1NC1[CH-]C#N	41.9
N#C[CH]NC(=O)CS	N#C[CH-]NC(=O)CS	43.8
N#CCNC(=O)[CH]S	N#CCNC(=O)[CH-]S	48.7
[CH2]C(=O)OCC(C)C#N	[CH2-]C(=O)OCC(C)C#N	51.6
[CH2]C(=O)C1COC(N)C1	[CH2-]C(=O)C1COC(N)C1	53.7
CP(C)(=O)[CH]C#N	CP(C)(=O)[CH-]C#N	61.8
N#CCNC(=O)C[S]	N#CCNC(=O)C[S-]	68.3
CC[N]S(=O)(=O)CO	CC[N-]S(=O)(=O)CO	73.6
CCNS(=O)(=O)C[O]	CCNS(=O)(=O)C[O-]	75.8
CN(C)COB([O])O	CN(C)COB([O-])O	77.3
C=C(C([O])=O)C1CC1	C=C(C(=O)[O-])C1CC1	79.8
[C]#CCSC[N+](=O)[O-]	[C-]#CCSC[N+](=O)[O-]	85.4
N#CC[N]C(=O)CS	N#CC[N-]C(=O)CS	86.2